Reaction thermochemistry (computed, gas phase, 298.15 K, ±0.4 kcal/mol)

reaction                                                                              heat of reaction (kcal/mol)  Gibbs energy of reaction (kcal/mol)  log10 K
aminocyclobutane (NC1CCC1) + hydrogen ([H][H]) -> CCCCN                               -31.8                        -25.1                                18.4
aminocyclobutane (NC1CCC1) + chlorine (ClCl) -> NC1CCC1Cl + hydrogen chloride (Cl)    -33.0                        -32.6                                23.9
aminocyclobutane (NC1CCC1) + hydrogen ([H][H]) -> CCC(C)N                             -35.2                        -27.9                                20.4
aminocyclobutane (NC1CCC1) + chlorine (ClCl) -> NC1CC(Cl)C1 + hydrogen chloride (Cl)  -31.7                        -31.3                                23.0